Conformers, calculated (isolated molecules, atoms numbered as in the SMILES, hydrogens last, ±0.4 kJ/mol)

C/C(=N\O)c1cccs1:

conformer: shape | relative energy (kJ/mol)
1: C2-N3-O4-H13 -179°; C1-C2-C5-C6 -1° | 0.00
2: C2-N3-O4-H13 180°; C1-C2-C5-C6 -180° | 5.98

CC(=O)/C(Cc1ccc(N)cc1)=N/O:

1: C1-C2-C4-C5 -176°; C2-C4-C5-C6 87°; C4-C5-C6-C7 -86°; C8-C9-N10-H22 -155°; C4-N13-O14-H26 -179° | 0.00
2: C1-C2-C4-C5 -173°; C2-C4-C5-C6 88°; C4-C5-C6-C7 93°; C8-C9-N10-H22 28°; C4-N13-O14-H26 -179° | 0.04
3: C1-C2-C4-C5 -176°; C2-C4-C5-C6 88°; C4-C5-C6-C7 94°; C8-C9-N10-H22 -156°; C4-N13-O14-H26 -178° | 0.13

CC(=O)/C(Cc1ccccc1)=N/O:

1: C1-C2-C4-C5 -175°; C2-C4-C5-C6 89°; C4-C5-C6-C7 93°; C4-N12-O13-H24 -179° | 0.00
2: C1-C2-C4-C5 -177°; C2-C4-C5-C6 90°; C4-C5-C6-C7 -83°; C4-N12-O13-H24 -179° | 0.04
3: C1-C2-C4-C5 -175°; C2-C4-C5-C6 85°; C4-C5-C6-C7 86°; C4-N12-O13-H24 -178° | 0.14

CC(=O)/C(Cc1ccccc1)=N\O:

1: C1-C2-C4-C5 -114°; C2-C4-C5-C6 61°; C4-C5-C6-C7 79°; C4-N12-O13-H24 178° | 0.00
2: C1-C2-C4-C5 114°; C2-C4-C5-C6 -61°; C4-C5-C6-C7 96°; C4-N12-O13-H24 -178° | 0.01

CC(=O)/C(Cc1ccco1)=N/O:

1: C1-C2-C4-C5 -173°; C2-C4-C5-C6 80°; C4-C5-C6-C7 -95°; C4-N11-O12-H21 -179° | 0.00
2: C1-C2-C4-C5 -173°; C2-C4-C5-C6 100°; C4-C5-C6-C7 119°; C4-N11-O12-H21 -180° | 1.19

CC(=O)/C(Cc1ccncc1)=N/O:

1: C1-C2-C4-C5 -178°; C2-C4-C5-C6 89°; C4-C5-C6-C7 -85°; C4-N12-O13-H23 -179° | 0.00
2: C1-C2-C4-C5 -179°; C2-C4-C5-C6 91°; C4-C5-C6-C7 99°; C4-N12-O13-H23 -180° | 0.08
3: C1-C2-C4-C5 -176°; C2-C4-C5-C6 86°; C4-C5-C6-C7 87°; C4-N12-O13-H23 -179° | 0.15